## Geometry (computed, isolated molecules, Å, at the energy minimum)

### O=Cc1ccc(-c2ccc(F)cc2)cc1, C13H9FO

Rotational constants (GHz): 2.679, 0.235, 0.220

24
C13H9FO
O 1.123 0.051 5.206
C 1.719 -0.250 4.196
C 1.148 -0.173 2.837
C 1.930 -0.529 1.742
C 1.412 -0.453 0.456
C 0.101 -0.018 0.247
C -0.456 0.067 -1.119
C -1.781 -0.297 -1.374
C -2.312 -0.223 -2.655
C -1.500 0.224 -3.681
F -2.005 0.299 -4.922
C -0.185 0.596 -3.472
C 0.331 0.513 -2.185
C -0.679 0.337 1.357
C -0.164 0.261 2.639
H 2.763 -0.610 4.244
H 2.945 -0.873 1.900
H 2.016 -0.754 -0.388
H -2.398 -0.666 -0.566
H -3.331 -0.511 -2.864
H 0.412 0.949 -4.300
H 1.351 0.821 -2.002
H -1.687 0.698 1.203
H -0.754 0.542 3.500

### O=Cc1ccc(-c2ccco2)cc1, C11H8O2

Rotational constants (GHz): 3.328, 0.374, 0.337

21
C11H8O2
O -4.261 -1.474 1.825
C -3.230 -1.014 2.262
C -2.063 -0.649 1.437
C -0.921 -0.142 2.050
C 0.189 0.206 1.293
C 0.164 0.050 -0.095
C 1.317 0.414 -0.903
C 1.570 0.371 -2.242
C 2.895 0.871 -2.421
C 3.349 1.179 -1.182
O 2.404 0.908 -0.245
C -0.990 -0.462 -0.708
C -2.092 -0.809 0.049
H -3.107 -0.836 3.345
H -0.903 -0.020 3.125
H 1.075 0.599 1.768
H 0.898 0.027 -3.008
H 3.433 0.986 -3.345
H 4.273 1.581 -0.813
H -1.015 -0.586 -1.782
H -2.986 -1.204 -0.411

### O=Cc1ccc(B(O)O)cc1, C7H7BO3

Rotational constants (GHz): 3.444, 0.543, 0.469

18
C7H7BO3
O 4.075 0.213 0.693
C 3.048 0.270 1.329
C 1.696 0.149 0.741
C 1.535 -0.036 -0.632
C 0.258 -0.145 -1.158
C -0.880 -0.075 -0.342
B -2.335 -0.191 -0.916
O -3.373 -0.097 -0.043
O -2.624 -0.380 -2.236
C -0.696 0.110 1.033
C 0.580 0.222 1.571
H 3.068 0.420 2.423
H 2.413 -0.088 -1.259
H 0.157 -0.287 -2.228
H -4.220 -0.177 -0.486
H -1.855 -0.440 -2.802
H -1.563 0.167 1.675
H 0.716 0.366 2.636